**Computed enthalpies of isomers (isolated molecules, 298.15 K)**

C5H7F3O4 (±0.02 eV):

| isomer | ΔH relative to the lowest isomer listed (eV) |
| --- | --- |
| O=C(O)CC(O)(O)CC(F)(F)F | 0.000 |
| CC(=O)O[C@@H](O)COC(F)(F)F | 0.584 |
| COC(=O)C(O)(O)CC(F)(F)F | 0.682 |
| O=C(O)[C@@H](CCO)OC(F)(F)F | 0.719 |
| CC(=O)O[C@@H](CO)OC(F)(F)F | 0.783 |
| O=C(CCO)OCOC(F)(F)F | 0.986 |
| COCOC(=O)OCC(F)(F)F | 1.293 |
| O=C(COC(F)(F)F)[C@@H](O)CO | 1.471 |

C9H18N2O2S (±0.01 eV):

| isomer | ΔH relative to the lowest isomer listed (eV) |
| --- | --- |
| CC(=O)N[C@@H]1C[C@@H](O[C@@H](C)S)C[C@@H]1N | 0.000 |
| CC(=O)N[C@@H]1C[C@@H](O[C@H](C)S)C[C@H]1N | 0.042 |
| CC(=O)N[C@@H]1C[C@@H](O[C@H](C)S)C[C@@H]1N | 0.044 |
| CC(=O)N[C@@H]1C[C@@H](O[C@@H](C)S)C[C@H]1N | 0.052 |

C5H9N2P (±0.016 eV):

| isomer | ΔH relative to the lowest isomer listed (eV) |
| --- | --- |
| CP(C)c1cnc[nH]1 | 0.000 |
| CP(C)n1cccn1 | 0.246 |
| CP(C)c1cn[nH]c1 | 0.500 |

C13H14S (±0.01 eV):

| isomer | ΔH relative to the lowest isomer listed (eV) |
| --- | --- |
| C(=C/C=C/C1CC1)/C=C/c1cccs1 | 0.000 |
| C(=C/C1CC1)/C=C/C=C/c1cccs1 | 0.009 |
| C(/C=C\C1CC1)=C/C=C/c1cccs1 | 0.046 |
| C(/C=C\c1cccs1)=C/C=C/C1CC1 | 0.071 |

C6H14N2 (±0.008 eV):

| isomer | ΔH relative to the lowest isomer listed (eV) |
| --- | --- |
| CC/N=C/CN(C)C | 0.000 |
| CC/N=C\CN(C)C | 0.150 |

C13H11FN2O2 (±0.012 eV):

| isomer | ΔH relative to the lowest isomer listed (eV) |
| --- | --- |
| C[C@@H]1C[C@]1(F)OC(=O)c1ccc2ncncc2c1 | 0.000 |
| C[C@@H]1C[C@@]1(F)OC(=O)c1ccc2ncncc2c1 | 0.008 |